## Deprotonation enthalpies, computed (gas phase, 298.15 K, ±2 kJ/mol)

### CCC(C)(C)CC(C)=O

ion formed: atom, deprotonation enthalpy (kJ/mol)
CCC(C)(C)[CH-]C(C)=O: C, 1518.5
[CH2-]C(=O)CC(C)(C)CC: C, 1527.5

### CCC(C)(C)CCO

CCC(C)(C)CC[O-]: O, 1562.8